Isomers, computed (gas phase, 298.15 K):

C13H21N7O4 (±0.015 eV):

isomer,ΔH relative to the lowest isomer listed (eV)
CC(=O)N[C@@H]1[C@H](OC(=O)c2ncn[nH]2)CCC[C@@]1(NN)NC(C)=O,0.185
CC(=O)N[C@@H]1[C@@H](OC(=O)c2ncn[nH]2)CCC[C@@]1(NN)NC(C)=O,0.158
CC(=O)N[C@@H]1[C@H](OC(=O)c2ncn[nH]2)CCC[C@]1(NN)NC(C)=O,0.010
CC(=O)N[C@@H]1[C@@H](OC(=O)c2ncn[nH]2)CCC[C@]1(NN)NC(C)=O,0.000

C13H26N2S (±0.03 eV):

isomer,ΔH relative to the lowest isomer listed (eV)
C1CCCN(CC[C@@H]2CCNCSC2)CC1,0.975
CC(C)(C)[C@@H]1C[C@@H]2SCC[C@H](CN)C[C@@H]2N1,0.000

C14H22ClF5N2O (±0.014 eV):

isomer,ΔH relative to the lowest isomer listed (eV)
CC[C@@]1(OC(F)(F)F)C[C@H]2CCC[C@@H](C(F)(F)NN)[C@H]2C[C@H]1Cl,0.344
CC[C@@]1(OC(F)(F)F)C[C@@H]2CCC[C@@H](C(F)(F)NN)[C@@H]2C[C@H]1Cl,0.152
CC[C@@]1(OC(F)(F)F)C[C@@H]2CCC[C@@H](C(F)(F)NN)[C@@H]2C[C@@H]1Cl,0.119
CC[C@@]1(OC(F)(F)F)C[C@@H]2CCC[C@H](C(F)(F)NN)[C@@H]2C[C@@H]1Cl,0.000

C8H13NO (±0.009 eV):

isomer,ΔH relative to the lowest isomer listed (eV)
C#C[C@@H]1CCCC[C@@H]1NO,0.045
C#C[C@@H]1CCCC[C@H]1NO,0.000

C8H16BrNO (±0.02 eV):

isomer,ΔH relative to the lowest isomer listed (eV)
NC[C@@H]1CC[C@@H](CO)C[C@@H]1Br,0.602
CN(CBr)C(=O)CC(C)(C)C,0.347
CC(=O)NCC[C@@H](Br)C(C)C,0.000

C16H26N4O4 (±0.015 eV):

isomer,ΔH relative to the lowest isomer listed (eV)
CN[C@@H]1C[C@@H]2CCCCC[C@H]2O[C@H](/N=C\[C@@H](C)c2noc(O)n2)O1,0.240
CN[C@@H]1C[C@@H]2CCCCC[C@@H]2O[C@@H](/N=C/[C@@H](C)c2noc(O)n2)O1,0.115
CN[C@@H]1C[C@@H]2CCCCC[C@H]2O[C@H](/N=C/[C@@H](C)c2noc(O)n2)O1,0.080
CN[C@@H]1C[C@@H]2CCCCC[C@H]2O[C@@H](/N=C/[C@H](C)c2noc(O)n2)O1,0.000